Bonds broken and formed (calculated, isolated molecules, 298.15 K, bond dissociation enthalpies in kcal/mol, ±0.6 kcal/mol)

CN(C)c1cncc(C(=O)Nc2cncnc2)c1 + Cl -> CN(C)c1cncc(Cl)c1 + O=CNc1cncnc1; broken C-C in CN(C)c1cncc(C(=O)Nc2cncnc2)c1 102.4, Cl-H in Cl 103.0; formed C-Cl in CN(C)c1cncc(Cl)c1 96.5, C-H in O=CNc1cncnc1 94.7; ΔH 205.4 - 191.2 = 14.2 kcal/mol

NN(C(F)F)C(Nc1ccsn1)C1CC1CO + Cl -> NN(C(F)F)C(Nc1cc(Cl)sn1)C1CC1CO + [H][H]; broken C-H in NN(C(F)F)C(Nc1ccsn1)C1CC1CO 118.4, Cl-H in Cl 103.0; formed C-Cl in NN(C(F)F)C(Nc1cc(Cl)sn1)C1CC1CO 95.5, H-H in [H][H] 104.1; ΔH 221.4 - 199.6 = 21.8 kcal/mol

C#CCC([SiH3])=NO + [H][H] -> ON=C[SiH3] + C#CC; broken C-C in C#CCC([SiH3])=NO 77.3, H-H in [H][H] 104.1; formed C-H in ON=C[SiH3] 97.3, C-H in C#CC 91.5; ΔH 181.4 - 188.8 = -7.4 kcal/mol

CP(C)C=C(O)CC1CO1 + OO -> OC1CO1 + CP(C)C=C(O)CO; broken C-C in CP(C)C=C(O)CC1CO1 84.1, O-O in OO 50.1; formed C-O in OC1CO1 105.5, C-O in CP(C)C=C(O)CO 81.6; ΔH 134.2 - 187.1 = -52.9 kcal/mol